**Computed geometry of CC(=O)[C@@H]1CO[C@@H](C(C)C)C1, C9H16O2 (gas phase, Å, at the energy minimum)**

Rotational constants (GHz): 2.384, 0.599, 0.524

27
C9H16O2
C 0.5439 -3.9315 -0.4698
C 0.3851 -2.5097 -0.9437
O -0.1059 -2.2448 -2.0184
C 0.8357 -1.4393 0.0304
C -0.1946 -1.3235 1.1881
O -0.3505 0.0560 1.4295
C -0.2953 0.6828 0.1476
C -0.1464 2.1793 0.3262
C -0.0260 2.8622 -1.0312
C -1.3142 2.7512 1.1189
C 0.8626 -0.0238 -0.5547
H 0.0656 -4.0593 0.5024
H 1.6035 -4.1531 -0.3364
H 0.1109 -4.6184 -1.1901
H 1.8065 -1.7275 0.4345
H -1.1539 -1.7611 0.8826
H 0.1311 -1.7978 2.1104
H -1.2327 0.4695 -0.3883
H 0.7773 2.3393 0.8907
H -0.9183 2.6775 -1.6321
H 0.8369 2.5058 -1.5921
H 0.0738 3.9398 -0.9068
H -1.1849 3.8223 1.2746
H -1.4054 2.2672 2.0885
H -2.2493 2.6035 0.5747
H 1.7981 0.4749 -0.3002
H 0.7464 -0.0417 -1.6354